Calculated positions (Å), relaxed molecules. Atoms in the order of the SMILES, hydrogens last

atom x y z
C1 1.712 0.518 -0.024
O2 0.492 1.079 -0.491
O3 -0.016 0.173 -1.493
C4 -1.036 -0.545 -0.994
C5 -1.536 -0.614 0.248
C6 -1.072 0.059 1.413
N7 -0.739 0.533 2.416
H8 2.433 0.445 -0.836
H9 2.050 1.226 0.728
H10 1.544 -0.453 0.438
H11 -1.462 -1.140 -1.790
H12 -2.371 -1.282 0.387

Bonds of each atom but hydrogen, with their lengths:
C1: O2 1.422, H8 1.088, H9 1.087, H10 1.088
O2: C1 1.422, O3 1.443
O3: O2 1.443, C4 1.343
C4: O3 1.343, C5 1.341, H11 1.081
C5: C4 1.341, C6 1.423, H12 1.078
C6: C5 1.423, N7 1.158
N7: C6 1.158

Double bond: C4=C5
Triple bond: C6#N7

SMILES: COO/C=C\C#N

atom x y z
C1 0.720 -0.357 -2.286
C2 1.137 -0.289 -1.020
C3 2.186 -1.213 -0.474
C4 0.601 0.705 -0.040
C5 -0.494 1.725 -0.411
C6 -1.073 1.552 1.011
C7 -0.318 0.208 1.121
C8 -1.181 -0.982 0.712
C9 -2.227 -1.236 1.703
N10 -3.044 -1.413 2.502
H11 -0.024 0.321 -2.677
H12 1.131 -1.091 -2.967
H13 2.506 -1.939 -1.219
H14 1.816 -1.756 0.399
H15 3.059 -0.647 -0.144
H16 1.440 1.237 0.418
H17 -1.175 1.337 -1.167
H18 -0.168 2.717 -0.711
H19 -2.155 1.516 1.122
H20 -0.669 2.288 1.702
H21 0.170 -0.003 2.071
H22 -1.657 -0.799 -0.253
H23 -0.579 -1.883 0.603

Bonds of each atom but hydrogen, with their lengths:
C1: C2 1.335, H11 1.080, H12 1.082
C2: C1 1.335, C3 1.501, C4 1.495
C3: C2 1.501, H13 1.088, H14 1.093, H15 1.092
C4: C2 1.495, C5 1.542, C7 1.562, H16 1.094
C5: C4 1.542, C6 1.545, H17 1.089, H18 1.086
C6: C5 1.545, C7 1.545, H19 1.088, H20 1.087
C7: C4 1.562, C6 1.545, C8 1.526, H21 1.089
C8: C7 1.526, C9 1.463, H22 1.091, H23 1.089
C9: C8 1.463, N10 1.156
N10: C9 1.156

Double bond: C1=C2
Triple bond: C9#N10

SMILES: C=C(C)[C@H]1CC[C@H]1CC#N